## Electron affinities of radicals, calculated (gas phase, 298.15 K, ±2 kJ/mol)

radical: anion; electron affinity (kJ/mol)
- COC1=N[N]c2ccccc21: COc1n[n-]c2ccccc12; 232.1
- CC#C[C]1C(=O)NC(=O)C1c1ccncc1: CC#C[C-]1C(=O)NC(=O)C1c1ccncc1; 246.3
- CC#CC1[C](c2ccncc2)C(=O)NC1=O: CC#CC1C(=O)NC(=O)[C-]1c1ccncc1; 274.4
- [O]c1cscc1O: [O-]c1cscc1O; 222.5
- CN(C)C[N]C(=O)C(N)C#N: CN(C)C[N-]C(=O)C(N)C#N; 329.8
- CN(C)CNC(=O)[C](N)C#N: CN(C)CNC(=O)[C-](N)C#N; 213.2
- CN(C)CNC(=O)C([NH])C#N: CN(C)CNC(=O)C([NH-])C#N; 233.2
- CCC1=CC(F)=N[N]1: CCc1cc(F)n[n-]1; 284.4
- NCCC([O])O: NCCC([O-])O; 248.7
- [NH]C(=O)C1=CCCC1c1ccc(F)cc1: [NH-]C(=O)C1=CCCC1c1ccc(F)cc1; 295.4
- CN1CC(CC[O])C1: CN1CC(CC[O-])C1; 193.3